Distorted molecules: calculated positions (Å) and forces (kJ/mol/Å, ±0.9); atoms in the order of the SMILES, hydrogens last

## OB(O)[SiH2]CCCl

Energy above the relaxed shape: 278.2 kJ/mol

15
positions, forces
O 1.256 1.765 1.207 -3.9 -98.4 6.4
B 1.879 0.943 0.276 -594.7 44.6 -41.8
O 3.145 0.964 0.142 541.7 -266.6 -466.3
Si 0.601 -0.135 -1.101 141.6 -215.9 564.3
C -0.689 -1.121 0.119 -307.9 -36.8 -72.9
C -2.185 -0.422 0.281 422.3 360.3 -519.0
Cl -2.005 1.225 1.056 -15.7 -50.6 33.3
H 0.318 1.516 1.373 95.3 35.3 -38.7
H 3.402 0.352 -0.822 -99.0 276.3 452.5
H 1.463 -1.237 -1.523 8.1 -22.9 -74.4
H -0.042 0.595 -2.004 -172.7 173.8 -266.8
H -1.084 -2.094 -0.444 141.2 141.9 138.4
H -0.310 -1.284 1.173 -18.9 -24.3 -137.0
H -3.029 -0.864 0.612 -202.7 -183.1 172.4
H -2.484 -0.022 -0.843 65.2 -133.8 249.4

## COC/C=C/C=C/C=C/OC(C)=O

Energy above the relaxed shape: 797.5 kJ/mol

27
positions, forces
C -4.679 -1.381 -1.890 273.2 -528.4 -770.0
O -5.311 -1.139 -0.824 -118.8 384.9 480.6
C -4.566 0.027 -0.226 -302.2 -534.8 725.5
C -3.254 -0.479 0.468 -266.7 495.8 -527.5
C -2.257 0.234 0.015 662.0 -141.1 108.4
C -0.729 -0.202 0.544 -622.9 269.1 -246.6
C 0.278 0.537 0.162 252.7 -284.9 351.7
C 1.541 0.180 0.846 228.3 -67.4 -259.2
C 2.682 0.692 0.228 -58.3 -285.0 484.5
O 3.884 0.344 0.826 102.8 10.7 -74.4
C 5.073 1.097 0.363 131.4 -2977.3 2396.7
C 6.489 0.494 1.095 -708.9 -189.9 87.0
O 5.105 1.869 -0.232 -7.8 2964.5 -2334.7
H -4.615 -0.677 -2.759 -66.0 43.6 77.8
H -3.587 -1.666 -1.789 -79.7 3.4 29.1
H -5.198 -2.356 -2.401 121.2 193.2 93.4
H -4.543 0.820 -0.849 42.0 234.3 -193.4
H -5.256 0.178 0.756 109.9 51.3 -238.9
H -3.221 -1.317 0.996 2.6 -301.9 235.4
H -2.106 0.998 -0.760 -113.5 -19.2 44.1
H -0.837 -0.885 1.315 73.1 -132.3 121.3
H 0.337 1.318 -0.490 -43.9 182.4 -174.2
H 1.695 -0.830 1.424 -59.4 233.0 -74.6
H 2.768 1.486 -0.387 -23.8 230.5 -213.9
H 6.372 -0.530 0.813 59.0 -80.2 -12.4
H 7.215 0.967 0.602 293.8 193.5 -89.9
H 6.183 0.519 2.152 119.8 52.2 -25.9

## C/C([SiH3])=C/P(C)C

Energy above the relaxed shape: 178.4 kJ/mol

20
positions, forces
C -2.598 -0.747 0.828 111.4 480.5 342.7
C -1.266 0.184 0.618 70.5 -419.4 -134.6
Si -1.017 1.831 1.448 17.5 29.5 -62.7
C -0.262 -0.496 -0.131 -270.3 589.0 337.9
P 1.238 0.325 -0.420 151.7 46.7 250.2
C 2.315 -1.097 0.059 209.1 5.5 -87.5
C 1.370 0.273 -2.145 -413.3 -222.7 -222.7
H -3.402 -0.035 0.584 -15.7 -74.1 -43.4
H -2.534 -1.608 0.237 -17.3 -127.5 -34.9
H -2.752 -0.789 2.020 44.3 -79.6 -258.0
H -0.749 2.844 0.364 -25.6 -18.1 54.7
H -2.236 2.058 2.215 -48.2 27.3 -1.9
H 0.028 1.904 2.469 31.4 -16.4 -2.1
H -0.492 -1.385 -0.479 -87.0 -426.7 -175.0
H 2.546 -1.231 1.107 -107.0 -11.5 54.3
H 3.378 -0.843 -0.203 -74.6 -9.5 -59.9
H 2.076 -2.056 -0.452 -0.8 56.4 43.3
H 2.248 0.457 -2.580 358.7 92.3 -115.2
H 0.627 0.888 -2.683 23.9 24.7 66.2
H 1.065 -0.740 -2.546 41.4 53.6 48.9

## O=C(O)CCOC(=O)OC[SiH3]

Energy above the relaxed shape: 126.6 kJ/mol

21
positions, forces
O -2.852 2.243 -2.727 198.6 -36.0 82.0
C -1.642 2.287 -2.518 -107.8 141.5 -179.2
O -0.819 3.022 -3.371 -220.4 21.7 -106.4
C -0.823 1.707 -1.408 51.5 96.4 -36.9
C -1.655 0.959 -0.410 50.1 -166.2 -186.1
O -0.777 0.471 0.631 -204.1 182.5 19.9
C -0.111 -0.626 0.392 -16.2 316.5 613.0
O -0.038 -1.211 -0.561 29.2 -414.5 -745.6
O 0.500 -0.943 1.531 138.9 -39.3 5.7
C 1.446 -2.052 1.334 -334.2 -207.3 178.8
Si 2.202 -2.221 3.072 38.3 -301.1 -127.9
H -1.446 3.412 -4.104 157.1 -113.4 205.6
H -0.011 1.137 -1.878 -41.4 -30.7 23.2
H -0.292 2.542 -0.950 -11.7 15.2 10.7
H -2.095 0.140 -1.059 22.0 40.2 143.7
H -2.455 1.574 -0.025 12.6 -6.4 56.4
H 2.129 -1.951 0.550 90.1 73.4 -114.1
H 0.753 -2.981 1.018 170.1 167.2 85.7
H 3.031 -1.140 3.388 70.7 131.3 40.1
H 1.243 -2.595 4.096 -40.9 27.5 19.7
H 3.099 -3.496 2.953 -52.4 101.5 11.5